## Vibrations (computed, isolated molecules, harmonic)

### S[N@@]1C[C@H]1Oc1ccccc1, C8H9NOS

Vibrational wavenumbers, cm⁻¹: 45, 71, 132, 186, 258, 281, 326, 369, 403, 420, 514, 587, 596, 619, 640, 703, 765, 794, 838, 848, 899, 911, 980, 994, 1000, 1018, 1038, 1048, 1088, 1103, 1120, 1146, 1171, 1183, 1194, 1256, 1296, 1325, 1359, 1404, 1493, 1501, 1532, 1641, 1652, 2620, 3120, 3148, 3186, 3193, 3204, 3210, 3215, 3221
Zero-point energy: 97.0 kcal/mol
Entropy at 298.15 K (vibrations below 60 cm^-1 counted as 60): 409.2 J/(mol K)
Rotational constants (GHz): 2.144, 0.588, 0.536

### [SiH3][C@@H]1C[N@@]1S, C2H7NSSi

Vibrational wavenumbers, cm⁻¹: 119, 140, 196, 296, 307, 378, 568, 597, 690, 734, 867, 929, 950, 958, 965, 978, 1012, 1080, 1129, 1160, 1240, 1338, 1508, 2249, 2264, 2270, 2578, 3111, 3115, 3208
Zero-point energy: 52.8 kcal/mol
Entropy at 298.15 K (vibrations below 60 cm^-1 counted as 60): 341.9 J/(mol K)
Rotational constants (GHz): 8.156, 1.572, 1.426

### [SiH3][C@@H]1C[N@]1S, C2H7NSSi

Vibrational wavenumbers, cm⁻¹: 123, 166, 210, 246, 340, 388, 568, 611, 660, 725, 832, 908, 935, 956, 970, 974, 1015, 1088, 1128, 1173, 1250, 1320, 1509, 2245, 2264, 2271, 2702, 3111, 3126, 3213
Zero-point energy: 52.9 kcal/mol
Entropy at 298.15 K (vibrations below 60 cm^-1 counted as 60): 340.0 J/(mol K)
Rotational constants (GHz): 4.772, 2.396, 1.803

### [SiH3][C@@H]1CN1c1ccc(Cl)cc1, C8H10ClNSi

Vibrational wavenumbers, cm⁻¹: 43, 71, 81, 138, 152, 214, 252, 309, 334, 412, 417, 462, 534, 583, 603, 642, 681, 723, 745, 774, 828, 847, 898, 937, 952, 955, 960, 967, 973, 987, 1030, 1085, 1119, 1121, 1137, 1157, 1185, 1199, 1290, 1307, 1324, 1386, 1436, 1511, 1530, 1621, 1645, 2250, 2255, 2268, 3106, 3115, 3188, 3191, 3210, 3211, 3213
Zero-point energy: 98.0 kcal/mol
Entropy at 298.15 K (vibrations below 60 cm^-1 counted as 60): 437.7 J/(mol K)
Rotational constants (GHz): 2.915, 0.330, 0.303

### [SiH3][C@@H]1CN1c1ccncc1, C7H10N2Si

Vibrational wavenumbers, cm⁻¹: 60, 87, 162, 190, 209, 257, 330, 392, 472, 489, 566, 589, 663, 675, 717, 742, 756, 843, 864, 910, 935, 952, 962, 973, 974, 980, 1002, 1008, 1078, 1094, 1107, 1138, 1171, 1189, 1240, 1264, 1313, 1359, 1387, 1447, 1512, 1532, 1610, 1640, 2254, 2261, 2268, 3110, 3130, 3170, 3173, 3200, 3201, 3213
Zero-point energy: 97.0 kcal/mol
Entropy at 298.15 K (vibrations below 60 cm^-1 counted as 60): 399.6 J/(mol K)
Rotational constants (GHz): 2.168, 0.828, 0.703

### [SiH3][N@@]1C[C@@H]1C1CCC1, C6H13NSi

Vibrational wavenumbers, cm⁻¹: 81, 85, 131, 146, 190, 228, 269, 430, 528, 612, 674, 708, 735, 760, 789, 856, 910, 926, 939, 956, 960, 970, 971, 994, 1009, 1064, 1103, 1128, 1129, 1155, 1181, 1207, 1252, 1259, 1263, 1277, 1279, 1295, 1383, 1436, 1480, 1490, 1515, 1521, 2197, 2263, 2266, 3050, 3059, 3063, 3068, 3088, 3099, 3115, 3122, 3134, 3191
Zero-point energy: 111.5 kcal/mol
Entropy at 298.15 K (vibrations below 60 cm^-1 counted as 60): 391.5 J/(mol K)
Rotational constants (GHz): 3.592, 0.980, 0.884